Geometry and vibrations, calculated (gas phase, Å, at the energy minimum)

C=C(C)CC(=O)OCF, C6H9FO2:

18
C=C(C)CC(=O)OCF
C 0.112 -2.676 0.093
C 0.588 -1.447 0.292
C 2.026 -1.088 0.071
C -0.311 -0.348 0.778
C -0.535 0.738 -0.241
O -0.113 0.774 -1.360
O -1.331 1.714 0.292
C -1.577 2.809 -0.542
F -0.542 3.695 -0.440
H 0.754 -3.476 -0.250
H -0.929 -2.912 0.265
H 2.474 -0.720 0.996
H 2.596 -1.949 -0.268
H 2.111 -0.297 -0.673
H -1.291 -0.734 1.062
H 0.101 0.135 1.668
H -1.656 2.497 -1.578
H -2.475 3.286 -0.165

Vibrational wavenumbers, cm⁻¹: 30, 59, 95, 105, 160, 187, 287, 358, 372, 438, 476, 545, 618, 676, 747, 855, 900, 922, 944, 1000, 1052, 1069, 1079, 1096, 1176, 1195, 1220, 1315, 1320, 1379, 1417, 1448, 1462, 1464, 1491, 1507, 1520, 1713, 1828, 3034, 3046, 3099, 3103, 3107, 3135, 3146, 3182, 3235
Zero-point energy: 380.5 kJ/mol
Entropy at 298.15 K (vibrations below 60 cm^-1 counted as 60): 412.4 J/(mol K)
Rotational constants (GHz): 4.065, 0.776, 0.728

FC(F)(F)c1oncc1CNc1ccccn1, C10H8F3N3O:

25
FC(F)(F)c1oncc1CNc1ccccn1
F 0.389 -2.010 4.229
C -0.124 -1.845 3.011
F 0.609 -2.575 2.160
F -1.355 -2.350 3.022
C -0.118 -0.415 2.587
O -0.951 0.393 3.257
N -0.825 1.675 2.730
C 0.063 1.579 1.778
C 0.571 0.255 1.630
C 1.588 -0.237 0.640
N 1.019 -0.882 -0.526
C 0.289 -0.141 -1.433
C -0.481 -0.793 -2.413
C -1.155 -0.024 -3.336
C -1.054 1.368 -3.272
C -0.277 1.910 -2.268
N 0.384 1.185 -1.353
H 0.323 2.449 1.200
H 2.180 0.610 0.303
H 2.257 -0.950 1.114
H 0.688 -1.820 -0.377
H -0.528 -1.873 -2.437
H -1.753 -0.498 -4.101
H -1.567 2.005 -3.975
H -0.173 2.984 -2.173

Vibrational wavenumbers, cm⁻¹: 13, 30, 46, 58, 119, 142, 155, 213, 227, 300, 329, 374, 402, 414, 447, 479, 505, 536, 556, 588, 629, 634, 648, 709, 748, 757, 778, 792, 831, 869, 909, 923, 942, 980, 982, 1002, 1005, 1063, 1088, 1108, 1128, 1167, 1192, 1196, 1210, 1229, 1260, 1289, 1320, 1339, 1364, 1396, 1424, 1453, 1482, 1521, 1524, 1538, 1624, 1655, 1685, 3095, 3147, 3174, 3185, 3201, 3221, 3264, 3622
Zero-point energy: 467.9 kJ/mol
Entropy at 298.15 K (vibrations below 60 cm^-1 counted as 60): 498.3 J/(mol K)
Rotational constants (GHz): 0.914, 0.282, 0.251

NC(=O)c1cc(F)nc(-c2ccccc2)c1, C12H9FN2O:

25
NC(=O)c1cc(F)nc(-c2ccccc2)c1
N -1.452 1.143 4.236
C -0.916 1.494 3.036
O -0.376 2.565 2.845
C -1.055 0.482 1.936
C -2.003 -0.532 1.954
C -1.999 -1.391 0.864
F -2.896 -2.379 0.849
N -1.201 -1.330 -0.164
C -0.290 -0.337 -0.190
C 0.604 -0.294 -1.367
C 1.278 0.877 -1.722
C 2.123 0.894 -2.824
C 2.309 -0.257 -3.582
C 1.635 -1.424 -3.237
C 0.784 -1.443 -2.140
C -0.191 0.583 0.850
H -1.273 1.766 5.004
H -1.644 0.182 4.448
H -2.736 -0.652 2.737
H 1.129 1.785 -1.156
H 2.632 1.809 -3.093
H 2.968 -0.243 -4.437
H 1.773 -2.322 -3.823
H 0.251 -2.342 -1.870
H 0.547 1.369 0.848

Vibrational wavenumbers, cm⁻¹: 35, 45, 81, 98, 150, 181, 227, 254, 290, 319, 357, 404, 409, 421, 453, 502, 557, 589, 599, 626, 638, 663, 671, 704, 743, 774, 793, 859, 861, 878, 921, 944, 970, 994, 1008, 1010, 1018, 1050, 1098, 1102, 1128, 1140, 1174, 1204, 1237, 1289, 1317, 1337, 1358, 1409, 1443, 1464, 1498, 1539, 1614, 1627, 1632, 1652, 1660, 1766, 3184, 3191, 3200, 3209, 3216, 3222, 3233, 3600, 3733
Zero-point energy: 493.9 kJ/mol
Entropy at 298.15 K (vibrations below 60 cm^-1 counted as 60): 475.4 J/(mol K)
Rotational constants (GHz): 0.917, 0.317, 0.239

N#CC/C=C/[C@H]1C[C@H]1B(O)O, C7H10BNO2:

21
N#CC/C=C/[C@H]1C[C@H]1B(O)O
N 0.366 0.995 4.064
C 0.744 0.158 3.362
C 1.190 -0.898 2.448
C 0.286 -1.009 1.251
C 0.725 -0.913 -0.005
C -0.125 -1.048 -1.211
C -1.565 -0.676 -1.205
C -0.583 0.175 -1.999
B -0.287 1.640 -1.557
O -0.200 2.582 -2.537
O -0.128 2.053 -0.265
H 1.205 -1.836 3.006
H 2.212 -0.682 2.138
H -0.763 -1.194 1.450
H 1.784 -0.741 -0.177
H 0.147 -1.887 -1.839
H -2.257 -1.290 -1.759
H -1.972 -0.238 -0.304
H -0.617 0.017 -3.068
H -0.034 3.453 -2.169
H -0.129 1.339 0.375

Vibrational wavenumbers, cm⁻¹: 30, 52, 64, 96, 172, 176, 208, 250, 318, 353, 360, 414, 491, 534, 554, 600, 618, 692, 724, 792, 836, 880, 915, 941, 944, 992, 1009, 1024, 1044, 1054, 1074, 1104, 1134, 1148, 1220, 1225, 1276, 1301, 1332, 1361, 1413, 1415, 1458, 1470, 1507, 1715, 2298, 3056, 3109, 3131, 3141, 3150, 3167, 3172, 3233, 3842, 3852
Zero-point energy: 439.3 kJ/mol
Entropy at 298.15 K (vibrations below 60 cm^-1 counted as 60): 446.5 J/(mol K)
Rotational constants (GHz): 1.699, 0.615, 0.497

N#CC/C=C\[C@H]1C[C@H]1B(O)O, C7H10BNO2:

21
N#CC/C=C\[C@H]1C[C@H]1B(O)O
N -2.719 -0.205 0.449
C -2.219 0.813 0.227
C -1.523 2.075 -0.044
C -0.084 2.015 0.421
C 0.792 1.115 -0.034
C 0.472 0.100 -1.057
C 1.482 -0.924 -1.467
C 0.316 -1.369 -0.631
B 0.478 -1.707 0.884
O -0.580 -1.936 1.708
O 1.734 -1.749 1.420
H -2.061 2.873 0.463
H -1.590 2.270 -1.115
H 0.213 2.726 1.179
H 1.790 1.101 0.387
H -0.231 0.414 -1.818
H 1.505 -1.214 -2.506
H 2.443 -0.887 -0.974
H -0.486 -1.869 -1.160
H -1.429 -1.729 1.303
H 1.696 -1.914 2.365

Vibrational wavenumbers, cm⁻¹: 63, 72, 95, 106, 142, 172, 218, 281, 338, 354, 411, 460, 486, 519, 583, 649, 666, 684, 722, 761, 827, 869, 899, 904, 944, 978, 994, 1012, 1033, 1060, 1081, 1085, 1122, 1166, 1224, 1240, 1261, 1284, 1331, 1357, 1420, 1442, 1455, 1475, 1500, 1690, 2295, 3057, 3118, 3142, 3147, 3160, 3168, 3200, 3236, 3789, 3848
Zero-point energy: 440.2 kJ/mol
Entropy at 298.15 K (vibrations below 60 cm^-1 counted as 60): 436.2 J/(mol K)
Rotational constants (GHz): 1.470, 0.931, 0.745

NCc1cncc(S[C@H]2CCCC[C@H]3SCCC[C@H]32)c1, C16H24N2S2:

44
NCc1cncc(S[C@H]2CCCC[C@H]3SCCC[C@H]32)c1
N -3.947 -1.120 1.344
C -3.337 -2.326 1.906
C -1.906 -2.147 2.345
C -1.581 -1.808 3.656
N -0.343 -1.537 4.080
C 0.635 -1.581 3.176
C 0.432 -1.911 1.834
S 1.780 -1.876 0.692
C 1.696 -0.109 0.192
C 3.025 0.176 -0.509
C 3.161 1.558 -1.165
C 2.337 2.684 -0.539
C 0.883 2.721 -1.014
C -0.028 1.646 -0.427
S -1.737 1.829 -1.035
C -1.525 1.150 -2.699
C -0.931 -0.250 -2.689
C 0.450 -0.290 -2.040
C 0.412 0.185 -0.590
C -0.862 -2.223 1.429
H -3.386 -0.764 0.579
H -3.956 -0.385 2.041
H -3.391 -3.112 1.153
H -3.945 -2.648 2.751
H -2.361 -1.755 4.407
H 1.634 -1.348 3.524
H 1.660 0.451 1.130
H 3.206 -0.596 -1.261
H 3.806 0.054 0.242
H 2.896 1.497 -2.222
H 4.217 1.830 -1.139
H 2.380 2.633 0.553
H 2.796 3.635 -0.815
H 0.443 3.686 -0.759
H 0.875 2.661 -2.105
H -0.128 1.835 0.647
H -0.907 1.826 -3.292
H -2.524 1.151 -3.133
H -1.607 -0.918 -2.148
H -0.865 -0.616 -3.716
H 0.832 -1.313 -2.059
H 1.141 0.318 -2.628
H -0.381 -0.383 -0.097
H -1.050 -2.508 0.401

Vibrational wavenumbers, cm⁻¹: 22, 27, 35, 56, 98, 108, 129, 145, 154, 177, 201, 216, 236, 276, 282, 299, 302, 321, 331, 334, 374, 380, 413, 445, 456, 481, 491, 531, 562, 588, 626, 683, 694, 720, 734, 763, 803, 824, 834, 866, 873, 891, 897, 912, 912, 921, 941, 951, 960, 977, 980, 1001, 1038, 1043, 1062, 1079, 1086, 1100, 1116, 1125, 1131, 1139, 1155, 1163, 1180, 1185, 1211, 1229, 1247, 1254, 1260, 1270, 1275, 1287, 1300, 1322, 1337, 1338, 1348, 1353, 1370, 1372, 1380, 1384, 1386, 1389, 1398, 1400, 1423, 1445, 1464, 1473, 1483, 1488, 1490, 1496, 1497, 1505, 1513, 1602, 1624, 1668, 3021, 3023, 3024, 3030, 3031, 3035, 3040, 3041, 3044, 3050, 3054, 3067, 3069, 3074, 3081, 3084, 3090, 3102, 3106, 3154, 3165, 3173, 3484, 3567
Zero-point energy: 1003.2 kJ/mol
Entropy at 298.15 K (vibrations below 60 cm^-1 counted as 60): 592.2 J/(mol K)
Rotational constants (GHz): 0.380, 0.234, 0.177